Bond strengths, computed (gas phase, 298.15 K, some bonds left out, ±0.5 kcal/mol)

**CC(=O)NC1CC(S)OC1=O**

{"bond": "C-S", "radicals_formed": "CC(=O)NC1C[CH]OC1=O + sulfanyl radical, [SH]", "bond_dissociation_enthalpy_kcal_per_mol": 73.2}
{"bond": "C-H", "radicals_formed": "CC(=O)N[C]1CC(S)OC1=O + hydrogen atom, [H]", "bond_dissociation_enthalpy_kcal_per_mol": 84.2}
{"bond": "S-H", "radicals_formed": "CC(=O)NC1CC([S])OC1=O + hydrogen atom, [H]", "bond_dissociation_enthalpy_kcal_per_mol": 87.9}
{"bond": "C-C", "radicals_formed": "methyl radical, [CH3] + O=[C]NC1CC(S)OC1=O", "bond_dissociation_enthalpy_kcal_per_mol": 89.9}
{"bond": "C-N", "radicals_formed": "CC([NH])=O + O=C1[CH]CC(S)O1", "bond_dissociation_enthalpy_kcal_per_mol": 91.2}
{"bond": "C-H", "radicals_formed": "CC(=O)NC1C[C](S)OC1=O + hydrogen atom, [H]", "bond_dissociation_enthalpy_kcal_per_mol": 94.5}
{"bond": "C-N", "radicals_formed": "acetyl radical, C[C]=O + [NH]C1CC(S)OC1=O", "bond_dissociation_enthalpy_kcal_per_mol": 96.7}
{"bond": "C-H", "radicals_formed": "[CH2]C(=O)NC1CC(S)OC1=O + hydrogen atom, [H]", "bond_dissociation_enthalpy_kcal_per_mol": 98.4}
{"bond": "C-H", "radicals_formed": "CC(=O)NC1[CH]C(S)OC1=O + hydrogen atom, [H]", "bond_dissociation_enthalpy_kcal_per_mol": 100.7}
{"bond": "N-H", "radicals_formed": "CC(=O)[N]C1CC(S)OC1=O + hydrogen atom, [H]", "bond_dissociation_enthalpy_kcal_per_mol": 108.1}

**CC#CCC=O**

{"bond": "C-C", "radicals_formed": "[CH2]C#CC + formyl radical, [CH]=O", "bond_dissociation_enthalpy_kcal_per_mol": 71.0}
{"bond": "C-H", "radicals_formed": "CC#C[CH]C=O + hydrogen atom, [H]", "bond_dissociation_enthalpy_kcal_per_mol": 81.8}
{"bond": "C-H", "radicals_formed": "CC#CC[C]=O + hydrogen atom, [H]", "bond_dissociation_enthalpy_kcal_per_mol": 90.0}
{"bond": "C-H", "radicals_formed": "[CH2]C#CCC=O + hydrogen atom, [H]", "bond_dissociation_enthalpy_kcal_per_mol": 91.4}
{"bond": "C-C", "radicals_formed": "[C]#CC + [CH2]C=O", "bond_dissociation_enthalpy_kcal_per_mol": 116.2}
{"bond": "C-C", "radicals_formed": "methyl radical, [CH3] + [C]#CCC=O", "bond_dissociation_enthalpy_kcal_per_mol": 126.2}

**CN(C)c1cccc(NCC(N)=O)c1**

{"bond": "C-N", "radicals_formed": "methyl radical, [CH3] + C[N]c1cccc(NCC(N)=O)c1", "bond_dissociation_enthalpy_kcal_per_mol": 70.0}
{"bond": "C-N", "radicals_formed": "CN(C)c1cccc([NH])c1 + [CH2]C(N)=O", "bond_dissociation_enthalpy_kcal_per_mol": 72.2}
{"bond": "C-C", "radicals_formed": "[CH2]Nc1cccc(N(C)C)c1 + N[C]=O", "bond_dissociation_enthalpy_kcal_per_mol": 80.8}
{"bond": "C-H", "radicals_formed": "CN(C)c1cccc(N[CH]C(N)=O)c1 + hydrogen atom, [H]", "bond_dissociation_enthalpy_kcal_per_mol": 86.1}
{"bond": "N-H", "radicals_formed": "CN(C)c1cccc([N]CC(N)=O)c1 + hydrogen atom, [H]", "bond_dissociation_enthalpy_kcal_per_mol": 87.5}
{"bond": "C-H", "radicals_formed": "[CH2]N(C)c1cccc(NCC(N)=O)c1 + hydrogen atom, [H]", "bond_dissociation_enthalpy_kcal_per_mol": 90.1}
{"bond": "C-N", "radicals_formed": "C[N]C + NC(=O)CNc1c[c]ccc1", "bond_dissociation_enthalpy_kcal_per_mol": 95.3}
{"bond": "C-N", "radicals_formed": "CN(C)c1c[c]ccc1 + [NH]CC(N)=O", "bond_dissociation_enthalpy_kcal_per_mol": 100.7}
{"bond": "C-N", "radicals_formed": "CN(C)c1cccc(NC[C]=O)c1 + amino radical, [NH2]", "bond_dissociation_enthalpy_kcal_per_mol": 102.5}
{"bond": "C-H", "radicals_formed": "CN(C)c1[c]c(NCC(N)=O)ccc1 + hydrogen atom, [H]", "bond_dissociation_enthalpy_kcal_per_mol": 111.5}
{"bond": "C-H", "radicals_formed": "CN(C)c1c[c]cc(NCC(N)=O)c1 + hydrogen atom, [H]", "bond_dissociation_enthalpy_kcal_per_mol": 112.2}
{"bond": "C-H", "radicals_formed": "CN(C)c1[c]ccc(NCC(N)=O)c1 + hydrogen atom, [H]", "bond_dissociation_enthalpy_kcal_per_mol": 112.4}
{"bond": "C-H", "radicals_formed": "CN(C)c1cc[c]c(NCC(N)=O)c1 + hydrogen atom, [H]", "bond_dissociation_enthalpy_kcal_per_mol": 114.3}
{"bond": "N-H", "radicals_formed": "CN(C)c1cccc(NCC([NH])=O)c1 + hydrogen atom, [H]", "bond_dissociation_enthalpy_kcal_per_mol": 114.7}

**COc1ccc(CCOC(C)=O)cc1**

{"bond": "C-O", "radicals_formed": "methyl radical, [CH3] + CC(=O)OCCc1ccc([O])cc1", "bond_dissociation_enthalpy_kcal_per_mol": 64.2}
{"bond": "C-C", "radicals_formed": "[CH2]c1ccc(OC)cc1 + [CH2]OC(C)=O", "bond_dissociation_enthalpy_kcal_per_mol": 77.5}
{"bond": "C-H", "radicals_formed": "COc1ccc([CH]COC(C)=O)cc1 + hydrogen atom, [H]", "bond_dissociation_enthalpy_kcal_per_mol": 89.3}
{"bond": "C-O", "radicals_formed": "[CH2]Cc1ccc(OC)cc1 + CC([O])=O", "bond_dissociation_enthalpy_kcal_per_mol": 90.0}
{"bond": "C-C", "radicals_formed": "COc1ccc(CCO[C]=O)cc1 + methyl radical, [CH3]", "bond_dissociation_enthalpy_kcal_per_mol": 94.2}
{"bond": "C-H", "radicals_formed": "[CH2]Oc1ccc(CCOC(C)=O)cc1 + hydrogen atom, [H]", "bond_dissociation_enthalpy_kcal_per_mol": 97.5}
{"bond": "C-H", "radicals_formed": "[CH2]C(=O)OCCc1ccc(OC)cc1 + hydrogen atom, [H]", "bond_dissociation_enthalpy_kcal_per_mol": 98.5}
{"bond": "C-H", "radicals_formed": "COc1ccc(C[CH]OC(C)=O)cc1 + hydrogen atom, [H]", "bond_dissociation_enthalpy_kcal_per_mol": 98.6}
{"bond": "C-O", "radicals_formed": "COc1ccc(CC[O])cc1 + acetyl radical, C[C]=O", "bond_dissociation_enthalpy_kcal_per_mol": 100.2}
{"bond": "C-O", "radicals_formed": "methoxy radical, C[O] + CC(=O)OCCc1cc[c]cc1", "bond_dissociation_enthalpy_kcal_per_mol": 101.8}
{"bond": "C-C", "radicals_formed": "COc1cc[c]cc1 + [CH2]COC(C)=O", "bond_dissociation_enthalpy_kcal_per_mol": 104.9}
{"bond": "C-H", "radicals_formed": "COc1[c]cc(CCOC(C)=O)cc1 + hydrogen atom, [H]", "bond_dissociation_enthalpy_kcal_per_mol": 112.5}
{"bond": "C-H", "radicals_formed": "COc1c[c]c(CCOC(C)=O)cc1 + hydrogen atom, [H]", "bond_dissociation_enthalpy_kcal_per_mol": 112.5}

**C=CC1CCCC(Cl)O1**

{"bond": "C-H", "radicals_formed": "C=C[C]1CCCC(Cl)O1 + hydrogen atom, [H]", "bond_dissociation_enthalpy_kcal_per_mol": 82.7}
{"bond": "C-Cl", "radicals_formed": "C=CC1CCC[CH]O1 + chlorine atom, [Cl]", "bond_dissociation_enthalpy_kcal_per_mol": 85.2}
{"bond": "C-H", "radicals_formed": "C=CC1CCC[C](Cl)O1 + hydrogen atom, [H]", "bond_dissociation_enthalpy_kcal_per_mol": 96.7}
{"bond": "C-C", "radicals_formed": "vinyl radical, [CH]=C + ClC1CCC[CH]O1", "bond_dissociation_enthalpy_kcal_per_mol": 99.5}
{"bond": "C-H", "radicals_formed": "C=CC1C[CH]CC(Cl)O1 + hydrogen atom, [H]", "bond_dissociation_enthalpy_kcal_per_mol": 99.8}
{"bond": "C-H", "radicals_formed": "C=CC1[CH]CCC(Cl)O1 + hydrogen atom, [H]", "bond_dissociation_enthalpy_kcal_per_mol": 100.7}
{"bond": "C-H", "radicals_formed": "C=[C]C1CCCC(Cl)O1 + hydrogen atom, [H]", "bond_dissociation_enthalpy_kcal_per_mol": 109.7}
{"bond": "C-H", "radicals_formed": "[CH]=CC1CCCC(Cl)O1 + hydrogen atom, [H]", "bond_dissociation_enthalpy_kcal_per_mol": 111.8}